**Calculated bonds broken and formed (gas phase, 298.15 K, bond dissociation enthalpies in kcal/mol, from a machine-learned potential, ±0.5 kcal/mol)**

CCCSSCC(=O)O + ClCl -> Cl + CCCSSC(Cl)C(=O)O
Broken: H-C in CCCSSCC(=O)O 87.6, Cl-Cl in ClCl 57.8
Formed: H-Cl in Cl 103.0, C-Cl in CCCSSC(Cl)C(=O)O 66.6
ΔH = 145.4 - 169.6 = -24.2 kcal/mol